**Conformers, computed (gas phase, atoms numbered as in the SMILES, hydrogens last, machine-learned potential, ±0.004 eV)**

C[C@@H](O)[C@]1(F)C[C@H]1S

| conformer | shape | energy above the lowest (eV) |
| --- | --- | --- |
| 1 | C1-C2-O3-H13 66°; C1-C2-C4-F5 -61°; C6-C7-S8-H17 136° | 0.000 |
| 2 | C1-C2-O3-H13 64°; C1-C2-C4-F5 -59°; C6-C7-S8-H17 -76° | 0.019 |
| 3 | C1-C2-O3-H13 -48°; C1-C2-C4-F5 64°; C6-C7-S8-H17 137° | 0.023 |
| 4 | C1-C2-O3-H13 -53°; C1-C2-C4-F5 62°; C6-C7-S8-H17 -80° | 0.041 |
| 5 | C1-C2-O3-H13 -158°; C1-C2-C4-F5 67°; C6-C7-S8-H17 -78° | 0.051 |

C[C@@H](O)[C@@]1(O)C[C@@H]2CCN[C@@H]2C1

| conformer | shape | energy above the lowest (eV) |
| --- | --- | --- |
| 1 | C1-C2-O3-H17 77°; C1-C2-C4-O5 -65°; C2-C4-O5-H18 -156°; hydrogen bond O3-H···O5 2.21 Å; hydrogen bond O5-H···N10 1.96 Å | 0.000 |
| 2 | C1-C2-O3-H17 172°; C1-C2-C4-O5 -175°; C2-C4-O5-H18 -157°; hydrogen bond O3-H···O5 2.11 Å; hydrogen bond O5-H···N10 1.94 Å | 0.045 |
| 3 | C1-C2-O3-H17 -49°; C1-C2-C4-O5 61°; C2-C4-O5-H18 -159°; hydrogen bond O5-H···N10 1.98 Å | 0.102 |
| 4 | C1-C2-O3-H17 -162°; C1-C2-C4-O5 64°; C2-C4-O5-H18 -157°; hydrogen bond O5-H···N10 1.98 Å | 0.123 |
| 5 | C1-C2-O3-H17 -167°; C1-C2-C4-O5 -63°; C2-C4-O5-H18 -41°; hydrogen bond O5-H···O3 2.21 Å | 0.180 |

C[C@@H](O)[C@@]1(O)C[C@H]2CCN[C@@H]2C1

| conformer | shape | energy above the lowest (eV) |
| --- | --- | --- |
| 1 | C1-C2-O3-H17 -40°; C1-C2-C4-O5 -61°; C2-C4-O5-H18 -54° | 0.000 |
| 2 | C1-C2-O3-H17 51°; C1-C2-C4-O5 178°; C2-C4-O5-H18 43°; hydrogen bond O5-H···O3 2.19 Å | 0.014 |
| 3 | C1-C2-O3-H17 -64°; C1-C2-C4-O5 177°; C2-C4-O5-H18 49°; hydrogen bond O5-H···O3 2.20 Å | 0.017 |
| 4 | C1-C2-O3-H17 73°; C1-C2-C4-O5 -64°; C2-C4-O5-H18 -164° | 0.041 |
| 5 | C1-C2-O3-H17 -147°; C1-C2-C4-O5 -178°; C2-C4-O5-H18 69° | 0.065 |

C[C@@H](O)[C@@]1(O)C[C@H]2CCN[C@H]2C1

| conformer | shape | energy above the lowest (eV) |
| --- | --- | --- |
| 1 | C1-C2-O3-H17 -167°; C1-C2-C4-O5 -62°; C2-C4-O5-H18 -45°; hydrogen bond O5-H···O3 2.28 Å | 0.000 |
| 2 | C1-C2-O3-H17 -44°; C1-C2-C4-O5 -62°; C2-C4-O5-H18 -52° | 0.002 |
| 3 | C1-C2-O3-H17 -66°; C1-C2-C4-O5 -179°; C2-C4-O5-H18 49°; hydrogen bond O5-H···O3 2.16 Å | 0.036 |
| 4 | C1-C2-O3-H17 50°; C1-C2-C4-O5 -180°; C2-C4-O5-H18 44°; hydrogen bond O5-H···O3 2.18 Å | 0.040 |
| 5 | C1-C2-O3-H17 -45°; C1-C2-C4-O5 -62°; C2-C4-O5-H18 -51° | 0.046 |